## Vibrations (calculated, gas phase, harmonic)

### C=C[C@@H](C=O)C[C@H](C=C)NC(C)=O, C10H15NO2

Harmonic vibrations (cm^-1): 30, 61, 64, 74, 80, 97, 108, 123, 160, 183, 218, 273, 281, 337, 357, 407, 448, 459, 496, 595, 608, 633, 640, 677, 709, 854, 888, 934, 944, 947, 971, 975, 1011, 1019, 1022, 1028, 1060, 1065, 1079, 1128, 1153, 1189, 1239, 1252, 1281, 1312, 1321, 1330, 1364, 1381, 1397, 1408, 1421, 1454, 1458, 1474, 1481, 1494, 1554, 1682, 1691, 1735, 1770, 2953, 3038, 3053, 3054, 3062, 3090, 3130, 3142, 3151, 3152, 3162, 3163, 3240, 3246, 3624
Zero-point energy: 616.9 kJ/mol
Entropy at 298.15 K (vibrations below 60 cm^-1 counted as 60): 517.6 J/(mol K)
Rotational constants (GHz): 0.980, 0.603, 0.451

### C=C[C@@H](C=O)C[C@H](C=C)OC(C)=O, C10H14O3

Harmonic vibrations (cm^-1): 28, 45, 56, 67, 85, 94, 120, 127, 164, 206, 242, 261, 295, 327, 348, 391, 443, 474, 538, 554, 606, 634, 663, 720, 823, 910, 943, 944, 948, 961, 979, 993, 1013, 1017, 1044, 1075, 1082, 1093, 1124, 1148, 1201, 1238, 1259, 1269, 1315, 1318, 1327, 1336, 1368, 1395, 1412, 1418, 1461, 1470, 1483, 1483, 1489, 1688, 1698, 1780, 1806, 2912, 3030, 3060, 3071, 3086, 3099, 3138, 3140, 3147, 3152, 3158, 3181, 3243, 3243
Zero-point energy: 582.9 kJ/mol
Entropy at 298.15 K (vibrations below 60 cm^-1 counted as 60): 515.3 J/(mol K)
Rotational constants (GHz): 1.032, 0.567, 0.407